## Effects of one substituent (calculated, isolated molecules, 298.15 K, ±0.4 kcal/mol)

### Bond dissociation enthalpy

| substituent | molecule | product | bond dissociation enthalpy (kcal/mol) |
| --- | --- | --- | --- |
| H | COCC=C=O | CO[CH]C=C=O + [H] | 88.3 |
| methyl | COCC(C)=C=O | CO[CH]C(C)=C=O + [H] | 89.5 |
| 2-hydroxyethyl | COCC(=C=O)CCO | CO[CH]C(=C=O)CCO + [H] | 91.2 |
| allyl | C=CCC(=C=O)COC | C=CCC(=C=O)[CH]OC + [H] | 89.0 |
| cyclobutyl | COCC(=C=O)C1CCC1 | CO[CH]C(=C=O)C1CCC1 + [H] | 89.6 |
| isopropenyl | C=C(C)C(=C=O)COC | C=C(C)C(=C=O)[CH]OC + [H] | 91.9 |
| acetamido | COCC(=C=O)NC(C)=O | CO[CH]C(=C=O)NC(C)=O + [H] | 83.3 |

| substituent | molecule | product | bond dissociation enthalpy (kcal/mol) |
| --- | --- | --- | --- |
| formyl | O=CCOCS | O=CCO[CH]S + [H] | 94.5 |
| trifluoromethyl | FC(F)(F)COCS | FC(F)(F)CO[CH]S + [H] | 94.7 |
| vinyl | C=CCOCS | C=CCO[CH]S + [H] | 93.9 |
| ethynyl | C#CCOCS | C#CCO[CH]S + [H] | 95.1 |
| ethyl | CCCOCS | CCCO[CH]S + [H] | 93.7 |
| fluoro | FCOCS | FCO[CH]S + [H] | 95.6 |
| methoxycarbonyl | COC(=O)COCS | COC(=O)CO[CH]S + [H] | 95.6 |
| methylthio | CSCOCS | CSCO[CH]S + [H] | 94.2 |
| amino | NCOCS | NCO[CH]S + [H] | 93.7 |
| hydroxy | OCOCS | OCO[CH]S + [H] | 94.7 |
| methylsulfonyl | CS(=O)(=O)COCS | CS(=O)(=O)CO[CH]S + [H] | 95.7 |
| H | COCS | CO[CH]S + [H] | 94.1 |
| carbamoyl | NC(=O)COCS | NC(=O)CO[CH]S + [H] | 94.4 |
| phenyl | SCOCc1ccccc1 | S[CH]OCc1ccccc1 + [H] | 94.5 |
| mercapto | SCOCS | S[CH]OCS + [H] | 95.8 |
| acetyl | CC(=O)COCS | CC(=O)CO[CH]S + [H] | 94.5 |
| chloro | SCOCCl | S[CH]OCCl + [H] | 95.8 |
| nitro | O=[N+]([O-])COCS | O=[N+]([O-])CO[CH]S + [H] | 96.9 |
| cyano | N#CCOCS | N#CCO[CH]S + [H] | 95.2 |
| carboxy | O=C(O)COCS | O=C(O)CO[CH]S + [H] | 95.7 |
| aminomethyl | NCCOCS | NCCO[CH]S + [H] | 94.0 |
| bromo | SCOCBr | S[CH]OCBr + [H] | 94.9 |
| dimethylamino | CN(C)COCS | CN(C)CO[CH]S + [H] | 93.5 |
| acetoxy | CC(=O)OCOCS | CC(=O)OCO[CH]S + [H] | 95.0 |
| isopropyl | CC(C)COCS | CC(C)CO[CH]S + [H] | 94.1 |
| methoxymethyl | COCCOCS | COCCO[CH]S + [H] | 94.1 |
| hydroxymethyl | OCCOCS | OCCO[CH]S + [H] | 94.5 |
| methoxy | COCOCS | COCO[CH]S + [H] | 95.1 |
| tert-butyl | CC(C)(C)COCS | CC(C)(C)CO[CH]S + [H] | 93.9 |
| methyl | CCOCS | CCO[CH]S + [H] | 94.1 |
| cyclopropyl | SCOCC1CC1 | S[CH]OCC1CC1 + [H] | 94.1 |
| benzyl | SCOCCc1ccccc1 | S[CH]OCCc1ccccc1 + [H] | 94.2 |

### Proton affinity

| substituent | molecule | product | proton affinity (kcal/mol) |
| --- | --- | --- | --- |
| hydroxy | COC(O)(O)CC=O | C[OH+]C(O)(O)CC=O | 198.7 |
| dimethylphosphino | COC(O)(CC=O)P(C)C | C[OH+]C(O)(CC=O)P(C)C | 208.8 |
| chloro | COC(O)(Cl)CC=O | C[OH+]C(O)(Cl)CC=O | 193.6 |
| phenoxy | COC(O)(CC=O)Oc1ccccc1 | C[OH+]C(O)(CC=O)Oc1ccccc1 | 204.9 |
| 4-cyanophenyl | COC(O)(CC=O)c1ccc(C#N)cc1 | C[OH+]C(O)(CC=O)c1ccc(C#N)cc1 | 199.3 |
| difluoromethyl | COC(O)(CC=O)C(F)F | C[OH+]C(O)(CC=O)C(F)F | 196.5 |
| H | COC(O)CC=O | C[OH+]C(O)CC=O | 201.2 |